## Computed geometry and vibrations (gas phase, Å, at the energy minimum)

### C=CC/C=C\[C@@H]1C[C@H]1C, C9H14

23
C=CC/C=C\[C@@H]1C[C@H]1C
C -0.127 -2.895 0.054
C 0.125 -2.222 1.177
C -0.527 -0.928 1.581
C -1.681 -0.520 0.718
C -1.698 0.510 -0.133
C -0.565 1.430 -0.412
C -0.020 1.516 -1.818
C 0.812 0.914 -0.723
C 2.018 1.653 -0.211
H 0.390 -3.817 -0.169
H -0.853 -2.539 -0.665
H 0.862 -2.613 1.869
H 0.228 -0.140 1.599
H -0.877 -1.031 2.612
H -2.576 -1.126 0.805
H -2.619 0.710 -0.671
H -0.596 2.376 0.118
H 0.266 2.488 -2.192
H -0.450 0.849 -2.552
H 0.902 -0.164 -0.751
H 2.894 1.456 -0.829
H 1.838 2.729 -0.220
H 2.256 1.363 0.813

Harmonic vibrations (cm^-1): 48, 57, 110, 162, 164, 223, 264, 301, 352, 398, 452, 555, 600, 660, 731, 807, 813, 881, 899, 915, 937, 957, 981, 1001, 1024, 1044, 1050, 1089, 1106, 1116, 1126, 1156, 1205, 1218, 1240, 1277, 1325, 1338, 1350, 1412, 1426, 1448, 1458, 1481, 1498, 1501, 1515, 1688, 1703, 3026, 3027, 3073, 3097, 3104, 3125, 3133, 3135, 3143, 3154, 3158, 3161, 3226, 3239
Zero-point energy: 128.5 kcal/mol
Entropy at 298.15 K (vibrations below 60 cm^-1 counted as 60): 412.1 J/(mol K)
Rotational constants (GHz): 2.322, 1.069, 0.919

### CN(C)C[C@@H](Cl)CN, C5H13ClN2

21
CN(C)C[C@@H](Cl)CN
C 0.014 -2.228 0.549
N 0.427 -0.863 0.271
C 1.811 -0.848 -0.173
C -0.459 -0.278 -0.723
C -0.253 1.222 -0.871
Cl -1.555 1.824 -1.956
C -0.286 1.987 0.448
N -1.438 1.756 1.296
H 0.656 -2.654 1.318
H -1.012 -2.234 0.914
H 0.068 -2.871 -0.342
H 2.158 0.173 -0.314
H 2.437 -1.314 0.585
H 1.946 -1.394 -1.120
H -0.343 -0.755 -1.709
H -1.487 -0.449 -0.403
H 0.672 1.446 -1.399
H 0.607 1.707 1.008
H -0.218 3.051 0.226
H -2.295 1.927 0.785
H -1.450 0.795 1.611

Harmonic vibrations (cm^-1): 60, 78, 136, 161, 237, 255, 262, 289, 333, 368, 403, 425, 467, 614, 699, 838, 878, 902, 929, 994, 1063, 1069, 1096, 1124, 1152, 1175, 1202, 1227, 1266, 1308, 1310, 1357, 1389, 1402, 1423, 1445, 1472, 1478, 1494, 1497, 1508, 1510, 1519, 1658, 2946, 2948, 2953, 3057, 3079, 3080, 3085, 3100, 3106, 3126, 3129, 3503, 3595
Zero-point energy: 117.5 kcal/mol
Entropy at 298.15 K (vibrations below 60 cm^-1 counted as 60): 408.1 J/(mol K)
Rotational constants (GHz): 2.413, 0.996, 0.883

### OCCc1c[nH]c(Cl)n1, C5H7ClN2O

16
OCCc1c[nH]c(Cl)n1
O -0.762 1.008 -2.290
C -1.554 0.985 -1.122
C -0.734 1.232 0.140
C 0.188 0.098 0.438
C 0.397 -0.565 1.613
N 1.337 -1.538 1.333
C 1.637 -1.416 0.022
Cl 2.764 -2.450 -0.723
N 0.980 -0.454 -0.560
H -0.017 0.414 -2.133
H -2.296 1.774 -1.237
H -2.088 0.033 -1.028
H -0.163 2.152 0.000
H -1.401 1.380 0.991
H -0.023 -0.443 2.594
H 1.733 -2.209 1.964

Harmonic vibrations (cm^-1): 49, 117, 149, 225, 256, 361, 381, 469, 500, 518, 583, 651, 675, 720, 756, 879, 946, 989, 1011, 1077, 1106, 1108, 1190, 1232, 1246, 1288, 1354, 1373, 1394, 1465, 1475, 1486, 1517, 1521, 1617, 2998, 3042, 3092, 3096, 3282, 3678, 3726
Zero-point energy: 78.0 kcal/mol
Entropy at 298.15 K (vibrations below 60 cm^-1 counted as 60): 382.3 J/(mol K)
Rotational constants (GHz): 2.649, 0.838, 0.654

### Cc1ccc(COC(=N)COC(F)(F)F)cc1, C11H12F3NO2

29
Cc1ccc(COC(=N)COC(F)(F)F)cc1
C -4.678 -0.510 0.265
C -3.246 -0.443 0.716
C -2.517 -1.610 0.947
C -1.187 -1.551 1.341
C -0.550 -0.322 1.513
C 0.891 -0.274 1.923
O 1.766 -0.550 0.806
C 2.051 0.488 0.006
N 1.682 1.674 0.232
C 2.857 -0.025 -1.157
O 3.216 1.096 -1.964
C 3.838 0.792 -3.111
F 4.121 1.917 -3.737
F 4.976 0.119 -2.910
F 3.084 0.037 -3.916
C -1.274 0.846 1.286
C -2.607 0.782 0.896
H -4.737 -0.646 -0.815
H -5.198 -1.345 0.731
H -5.210 0.407 0.513
H -2.998 -2.572 0.824
H -0.638 -2.466 1.523
H 1.153 0.692 2.345
H 1.120 -1.066 2.632
H 2.024 2.286 -0.502
H 2.253 -0.728 -1.729
H 3.749 -0.530 -0.791
H -0.783 1.801 1.404
H -3.158 1.698 0.727

Harmonic vibrations (cm^-1): 12, 18, 24, 31, 55, 78, 109, 114, 143, 202, 239, 262, 300, 338, 385, 414, 415, 438, 476, 482, 547, 582, 626, 636, 644, 651, 714, 725, 761, 830, 854, 859, 878, 888, 929, 967, 988, 992, 1000, 1031, 1043, 1048, 1065, 1117, 1128, 1133, 1200, 1203, 1238, 1250, 1268, 1277, 1288, 1307, 1331, 1354, 1363, 1402, 1418, 1446, 1463, 1497, 1499, 1502, 1508, 1557, 1626, 1666, 1733, 3039, 3072, 3087, 3106, 3128, 3129, 3148, 3166, 3174, 3183, 3202, 3529
Zero-point energy: 139.4 kcal/mol
Entropy at 298.15 K (vibrations below 60 cm^-1 counted as 60): 546.7 J/(mol K)
Rotational constants (GHz): 0.952, 0.173, 0.164

### C=C[C@@H]1CN[C@@H]2CNC[C@@H]([C@@](C)(COC)COC(F)(F)F)[C@@H]12, C15H25F3N2O2

47
C=C[C@@H]1CN[C@@H]2CNC[C@@H]([C@@](C)(COC)COC(F)(F)F)[C@@H]12
C 3.558 0.651 1.745
C 2.828 1.696 1.356
C 1.346 1.723 1.143
C 0.626 2.735 2.103
N -0.523 2.044 2.716
C -0.800 0.927 1.818
C -1.634 -0.191 2.413
N -1.666 -1.368 1.553
C -0.340 -1.819 1.164
C 0.568 -0.786 0.454
C 0.308 -0.546 -1.068
C 1.636 -0.144 -1.721
C -0.135 -1.840 -1.753
O -1.492 -2.105 -1.470
C -1.930 -3.287 -2.101
C -0.748 0.518 -1.350
O -0.909 0.591 -2.784
C -1.747 1.537 -3.206
F -1.821 1.474 -4.525
F -1.343 2.771 -2.871
F -2.983 1.398 -2.711
C 0.588 0.421 1.409
H 3.120 -0.320 1.932
H 4.625 0.743 1.887
H 3.336 2.640 1.179
H 1.169 2.065 0.121
H 1.298 3.101 2.877
H 0.267 3.595 1.538
H -0.228 1.657 3.606
H -1.330 1.335 0.954
H -2.653 0.138 2.612
H -1.191 -0.488 3.372
H -2.230 -1.211 0.728
H -0.451 -2.721 0.569
H 0.180 -2.107 2.083
H 1.569 -1.231 0.469
H 2.326 -0.989 -1.698
H 1.490 0.149 -2.759
H 2.112 0.676 -1.188
H -0.001 -1.743 -2.835
H 0.498 -2.669 -1.410
H -1.816 -3.215 -3.186
H -2.979 -3.418 -1.856
H -1.365 -4.154 -1.744
H -1.707 0.253 -0.914
H -0.432 1.495 -0.993
H 1.005 0.019 2.344

Harmonic vibrations (cm^-1): 11, 37, 47, 53, 59, 77, 100, 118, 130, 144, 159, 162, 188, 205, 215, 232, 252, 262, 283, 295, 318, 356, 362, 372, 407, 430, 441, 444, 454, 471, 519, 550, 566, 610, 618, 626, 636, 682, 709, 745, 772, 786, 820, 878, 887, 898, 906, 930, 934, 935, 957, 972, 991, 1002, 1018, 1022, 1028, 1033, 1059, 1072, 1078, 1096, 1112, 1137, 1155, 1166, 1168, 1174, 1184, 1186, 1196, 1209, 1224, 1240, 1249, 1255, 1265, 1274, 1285, 1296, 1312, 1316, 1328, 1329, 1337, 1343, 1354, 1360, 1378, 1392, 1400, 1407, 1411, 1413, 1429, 1446, 1459, 1470, 1478, 1482, 1488, 1496, 1499, 1502, 1510, 1512, 1513, 1517, 1529, 1688, 2963, 2976, 2996, 2997, 3001, 3019, 3032, 3042, 3044, 3045, 3056, 3056, 3091, 3097, 3106, 3117, 3128, 3132, 3144, 3144, 3152, 3156, 3238, 3488, 3539
Zero-point energy: 253.1 kcal/mol
Entropy at 298.15 K (vibrations below 60 cm^-1 counted as 60): 641.9 J/(mol K)
Rotational constants (GHz): 0.351, 0.211, 0.182

### C=C[C@@H]1CN[C@@H]2CNC[C@H]([C@@](C)(COC)COC(F)(F)F)[C@@H]12, C15H25F3N2O2

47
C=C[C@@H]1CN[C@@H]2CNC[C@H]([C@@](C)(COC)COC(F)(F)F)[C@@H]12
C -1.541 -0.753 3.305
C -0.566 -1.319 2.593
C -0.685 -1.773 1.171
C -0.693 -3.331 1.121
N 0.594 -3.690 0.521
C 0.760 -2.683 -0.511
C 2.095 -2.657 -1.210
N 2.029 -1.540 -2.142
C 1.843 -0.259 -1.470
C 0.510 -0.204 -0.697
C 0.276 1.199 -0.077
C 1.169 1.475 1.135
C 0.531 2.272 -1.142
O 0.081 3.522 -0.667
C 0.277 4.534 -1.626
C -1.160 1.354 0.404
O -2.048 1.078 -0.703
C -3.339 1.275 -0.450
F -3.626 2.544 -0.136
F -3.786 0.524 0.571
F -4.036 0.951 -1.528
C 0.527 -1.394 0.275
H -2.507 -0.536 2.864
H -1.400 -0.493 4.344
H 0.385 -1.536 3.073
H -1.618 -1.404 0.744
H -0.798 -3.769 2.112
H -1.540 -3.661 0.507
H 0.564 -4.625 0.132
H -0.018 -2.757 -1.287
H 2.271 -3.576 -1.771
H 2.890 -2.554 -0.457
H 2.865 -1.502 -2.708
H 1.860 0.504 -2.246
H 2.664 -0.042 -0.769
H -0.286 -0.371 -1.428
H 0.917 0.824 1.971
H 1.044 2.508 1.457
H 2.219 1.326 0.888
H 1.602 2.339 -1.362
H 0.004 2.014 -2.070
H -0.277 4.318 -2.544
H -0.088 5.463 -1.197
H 1.338 4.644 -1.874
H -1.378 0.668 1.214
H -1.322 2.377 0.735
H 1.396 -1.285 0.935

Harmonic vibrations (cm^-1): 18, 29, 40, 54, 68, 92, 100, 113, 121, 137, 158, 178, 202, 209, 217, 220, 256, 262, 290, 304, 312, 337, 356, 362, 384, 409, 426, 433, 440, 480, 495, 514, 532, 590, 620, 629, 633, 656, 691, 704, 790, 836, 858, 896, 901, 917, 924, 940, 948, 952, 963, 982, 996, 1006, 1016, 1032, 1034, 1063, 1069, 1080, 1083, 1113, 1116, 1135, 1157, 1170, 1175, 1178, 1180, 1190, 1196, 1213, 1215, 1235, 1248, 1252, 1257, 1272, 1286, 1296, 1305, 1306, 1312, 1318, 1326, 1332, 1336, 1358, 1364, 1385, 1393, 1406, 1413, 1424, 1434, 1446, 1447, 1466, 1481, 1492, 1500, 1500, 1506, 1511, 1513, 1516, 1525, 1526, 1534, 1687, 2935, 2940, 2959, 2983, 2984, 2995, 3009, 3029, 3046, 3051, 3052, 3067, 3074, 3095, 3106, 3107, 3122, 3128, 3130, 3140, 3142, 3186, 3231, 3522, 3544
Zero-point energy: 252.9 kcal/mol
Entropy at 298.15 K (vibrations below 60 cm^-1 counted as 60): 642.1 J/(mol K)
Rotational constants (GHz): 0.336, 0.223, 0.172